Bond lengths and angles (computed, isolated molecules, atoms numbered as in the SMILES, hydrogens last):

N#CCCC(=O)C(=O)CCN

bond: length (Å)
- N1#C2: 1.156
- C2-C3: 1.462
- C3-C4: 1.523
- C4-C5: 1.502
- C5=O6: 1.211
- C5-C7: 1.532
- C7=O8: 1.210
- C7-C9: 1.503
- C9-C10: 1.528
- C10-N11: 1.464
- C3-H12: 1.089
- C3-H13: 1.089
- C4-H14: 1.090
- C4-H15: 1.091
- C9-H16: 1.089
- C9-H17: 1.088
- C10-H18: 1.093
- C10-H19: 1.090
- N11-H20: 1.013
- N11-H21: 1.011

angle: value (degrees)
- N1-C2-C3: 178.9
- C2-C3-C4: 111.3
- C3-C4-C5: 111.2
- C4-C5-O6: 123.8
- C4-C5-C7: 116.0
- O6-C5-C7: 120.3
- C5-C7-O8: 119.1
- C5-C7-C9: 117.0
- O8-C7-C9: 123.9
- C7-C9-C10: 107.7
- C9-C10-N11: 109.1

N#CCCC(=O)C(=O)CCc1ccccc1

bond: length (Å)
- N1#C2: 1.156
- C2-C3: 1.463
- C3-C4: 1.524
- C4-C5: 1.507
- C5=O6: 1.210
- C5-C7: 1.533
- C7=O8: 1.210
- C7-C9: 1.505
- C9-C10: 1.539
- C10-C11: 1.508
- C11:C12: 1.397
- C12:C13: 1.389
- C13:C14: 1.393
- C14:C15: 1.389
- C15:C16: 1.393
- C16:C11: 1.394
- C3-H17: 1.088
- C3-H18: 1.089
- C4-H19: 1.091
- C4-H20: 1.091
- C9-H21: 1.088
- C9-H22: 1.092
- C10-H23: 1.088
- C10-H24: 1.090
- C12-H25: 1.083
- C13-H26: 1.081
- C14-H27: 1.081
- C15-H28: 1.081
- C16-H29: 1.082

angle: value (degrees)
- N1-C2-C3: 178.2
- C2-C3-C4: 112.1
- C3-C4-C5: 112.2
- C4-C5-O6: 123.8
- C4-C5-C7: 116.0
- O6-C5-C7: 120.1
- C5-C7-O8: 118.1
- C5-C7-C9: 117.7
- O8-C7-C9: 124.2
- C7-C9-C10: 112.1
- C9-C10-C11: 111.9
- C10-C11-C12: 120.9
- C10-C11-C16: 120.4
- C12-C11-C16: 118.7

N#CCCC(=O)C(=O)Cc1ccc(Cl)cc1

bond: length (Å)
- N1#C2: 1.156
- C2-C3: 1.465
- C3-C4: 1.525
- C4-C5: 1.507
- C5=O6: 1.209
- C5-C7: 1.533
- C7=O8: 1.209
- C7-C9: 1.507
- C9-C10: 1.513
- C10:C11: 1.395
- C11:C12: 1.389
- C12:C13: 1.389
- C13-Cl14: 1.730
- C13:C15: 1.387
- C15:C16: 1.390
- C16:C10: 1.395
- C3-H17: 1.088
- C3-H18: 1.088
- C4-H19: 1.091
- C4-H20: 1.091
- C9-H21: 1.087
- C9-H22: 1.089
- C11-H23: 1.082
- C12-H24: 1.080
- C15-H25: 1.080
- C16-H26: 1.081

angle: value (degrees)
- N1-C2-C3: 177.7
- C2-C3-C4: 111.1
- C3-C4-C5: 111.4
- C4-C5-O6: 123.4
- C4-C5-C7: 116.7
- O6-C5-C7: 119.9
- C5-C7-O8: 118.8
- C5-C7-C9: 115.9
- O8-C7-C9: 125.3
- C7-C9-C10: 106.8
- C9-C10-C11: 119.9
- C9-C10-C16: 120.9
- C11-C10-C16: 119.0
- C10-C11-C12: 120.8

N#Cc1ccc(CC(=O)C(=O)CC(F)F)cc1

bond: length (Å)
- N1#C2: 1.158
- C2-C3: 1.434
- C3:C4: 1.396
- C4:C5: 1.386
- C5:C6: 1.396
- C6-C7: 1.511
- C7-C8: 1.510
- C8=O9: 1.208
- C8-C10: 1.537
- C10=O11: 1.209
- C10-C12: 1.505
- C12-C13: 1.505
- C13-F14: 1.358
- C13-F15: 1.357
- C6:C16: 1.394
- C16:C17: 1.388
- C17:C3: 1.395
- C4-H18: 1.080
- C5-H19: 1.082
- C7-H20: 1.088
- C7-H21: 1.088
- C12-H22: 1.089
- C12-H23: 1.092
- C13-H24: 1.087
- C16-H25: 1.081
- C17-H26: 1.080

angle: value (degrees)
- N1-C2-C3: 179.9
- C2-C3-C4: 119.9
- C2-C3-C17: 119.9
- C4-C3-C17: 120.2
- C3-C4-C5: 119.6
- C4-C5-C6: 120.6
- C5-C6-C7: 119.6
- C5-C6-C16: 119.4
- C7-C6-C16: 121.0
- C6-C7-C8: 109.0
- C7-C8-O9: 124.0
- C7-C8-C10: 116.6
- O9-C8-C10: 119.3
- C8-C10-O11: 119.9

N#Cc1ccc(CC(=O)C(=O)CC2CCC2)cc1

bond: length (Å)
- N1#C2: 1.158
- C2-C3: 1.434
- C3:C4: 1.396
- C4:C5: 1.388
- C5:C6: 1.394
- C6-C7: 1.510
- C7-C8: 1.512
- C8=O9: 1.209
- C8-C10: 1.539
- C10=O11: 1.212
- C10-C12: 1.498
- C12-C13: 1.525
- C13-C14: 1.544
- C14-C15: 1.545
- C15-C16: 1.545
- C6:C17: 1.396
- C17:C18: 1.386
- C18:C3: 1.397
- C16-C13: 1.546
- C4-H19: 1.080
- C5-H20: 1.081
- C7-H21: 1.088
- C7-H22: 1.088
- C12-H23: 1.089
- C12-H24: 1.091
- C13-H25: 1.092
- C14-H26: 1.090
- C14-H27: 1.088
- C15-H28: 1.087
- C15-H29: 1.089
- C16-H30: 1.091
- C16-H31: 1.089
- C17-H32: 1.082
- C18-H33: 1.080

angle: value (degrees)
- N1-C2-C3: 179.8
- C2-C3-C4: 120.0
- C2-C3-C18: 119.8
- C4-C3-C18: 120.2
- C3-C4-C5: 119.7
- C4-C5-C6: 120.6
- C5-C6-C7: 121.1
- C5-C6-C17: 119.3
- C7-C6-C17: 119.5
- C6-C7-C8: 108.0
- C7-C8-O9: 124.0
- C7-C8-C10: 115.9
- O9-C8-C10: 120.2
- C8-C10-O11: 118.5

NC(=O)CC(=O)C(=O)CBr

bond: length (Å)
- N1-C2: 1.351
- C2=O3: 1.219
- C2-C4: 1.517
- C4-C5: 1.508
- C5=O6: 1.207
- C5-C7: 1.532
- C7=O8: 1.205
- C7-C9: 1.503
- C9-Br10: 1.918
- N1-H11: 1.004
- N1-H12: 1.001
- C4-H13: 1.091
- C4-H14: 1.088
- C9-H15: 1.086
- C9-H16: 1.088

angle: value (degrees)
- N1-C2-O3: 123.1
- N1-C2-C4: 116.1
- O3-C2-C4: 120.8
- C2-C4-C5: 107.4
- C4-C5-O6: 124.3
- C4-C5-C7: 115.1
- O6-C5-C7: 120.6
- C5-C7-O8: 119.0
- C5-C7-C9: 114.5
- O8-C7-C9: 126.6
- C7-C9-Br10: 112.8